# Calculated conformers (gas phase, atoms numbered as in the SMILES, hydrogens last, machine-learned potential, ±0.1 kcal/mol)

## O=S(=O)(Nc1ccccc1)c1ccccc1

| conformer | shape | relative energy (kcal/mol) |
| --- | --- | --- |
| 1 | O1-S2-N4-C5 -59°; S2-N4-C5-C6 -114°; O1-S2-C11-C12 26° | 0.00 |
| 2 | O1-S2-N4-C5 -58°; S2-N4-C5-C6 62°; O1-S2-C11-C12 -154° | 0.02 |
| 3 | O1-S2-N4-C5 -35°; S2-N4-C5-C6 -90°; O1-S2-C11-C12 13° | 2.59 |
| 4 | O1-S2-N4-C5 -78°; S2-N4-C5-C6 111°; O1-S2-C11-C12 -7° | 4.54 |

## O=S(=O)(Nc1ccccc1)c1ccncn1

| conformer | shape | relative energy (kcal/mol) |
| --- | --- | --- |
| 1 | O1-S2-N4-C5 -171°; S2-N4-C5-C6 118°; O1-S2-C11-C12 -117° | 0.00 |
| 2 | O1-S2-N4-C5 -54°; S2-N4-C5-C6 -115°; O1-S2-C11-C12 -14° | 0.00 |
| 3 | O1-S2-N4-C5 178°; S2-N4-C5-C6 -130°; O1-S2-C11-C12 6° | 2.46 |
| 4 | O1-S2-N4-C5 -50°; S2-N4-C5-C6 -124°; O1-S2-C11-C12 -130° | 2.47 |

## O=S(=O)(Nc1ccccc1)c1cncc2ccc3c(c12)CCC3

| conformer | shape | relative energy (kcal/mol) |
| --- | --- | --- |
| 1 | O1-S2-N4-C5 -64°; S2-N4-C5-C6 54°; O1-S2-C11-C12 -2° | 0.00 |
| 2 | O1-S2-N4-C5 -64°; S2-N4-C5-C6 41°; O1-S2-C11-C12 -4° | 0.06 |
| 3 | O1-S2-N4-C5 -178°; S2-N4-C5-C6 -166°; O1-S2-C11-C12 -104° | 0.14 |
| 4 | O1-S2-N4-C5 -42°; S2-N4-C5-C6 -179°; O1-S2-C11-C12 123° | 0.17 |
| 5 | O1-S2-N4-C5 -26°; S2-N4-C5-C6 -26°; O1-S2-C11-C12 112° | 0.56 |

## O=S(=O)(Nc1ccccc1)c1cnccn1

| conformer | shape | relative energy (kcal/mol) |
| --- | --- | --- |
| 1 | O1-S2-N4-C5 57°; S2-N4-C5-C6 119°; O1-S2-C11-C12 15° | 0.00 |
| 2 | O1-S2-N4-C5 -172°; S2-N4-C5-C6 116°; O1-S2-C11-C12 -118° | 0.01 |
| 3 | O1-S2-N4-C5 -169°; S2-N4-C5-C6 -61°; O1-S2-C11-C12 -118° | 0.02 |
| 4 | O1-S2-N4-C5 -176°; S2-N4-C5-C6 -55°; O1-S2-C11-C12 -1° | 2.22 |

## O=S(=O)(Nc1ccccc1)c1nnnc2ccncc12

| conformer | shape | relative energy (kcal/mol) |
| --- | --- | --- |
| 1 | O1-S2-N4-C5 -178°; S2-N4-C5-C6 -67°; O1-S2-C11-N12 85° | 0.00 |
| 2 | O1-S2-N4-C5 -178°; S2-N4-C5-C6 -68°; O1-S2-C11-N12 82° | 0.02 |
| 3 | O1-S2-N4-C5 -164°; S2-N4-C5-C6 139°; O1-S2-C11-N12 -142° | 3.99 |

## O=S(=O)(Nc1ccccc1)c1nnon1

| conformer | shape | relative energy (kcal/mol) |
| --- | --- | --- |
| 1 | O1-S2-N4-C5 170°; S2-N4-C5-C6 -116°; O1-S2-C11-N12 -60° | 0.00 |
| 2 | O1-S2-N4-C5 176°; S2-N4-C5-C6 -120°; O1-S2-C11-N12 92° | 0.65 |